Enthalpies of isomers (computed, isolated molecules, 298.15 K):

C7H11BrO2 (±0.2 kcal/mol)

{"isomer": "C=C(COC)CO/C=C\\Br", "delta_h_relative_to_the_lowest_isomer_listed_kcal_per_mol": 0.0}
{"isomer": "C=C(COC)CO/C=C/Br", "delta_h_relative_to_the_lowest_isomer_listed_kcal_per_mol": 0.6}

C4H3F3N2O (±0.5 kcal/mol)

{"isomer": "N#CC/N=C\\OC(F)(F)F", "delta_h_relative_to_the_lowest_isomer_listed_kcal_per_mol": 0.0}
{"isomer": "N#C/C=N/COC(F)(F)F", "delta_h_relative_to_the_lowest_isomer_listed_kcal_per_mol": 3.7}
{"isomer": "[N-]=[N+]=CC(=O)CC(F)(F)F", "delta_h_relative_to_the_lowest_isomer_listed_kcal_per_mol": 9.7}
{"isomer": "N#C[C@H]1N[C@@H]1OC(F)(F)F", "delta_h_relative_to_the_lowest_isomer_listed_kcal_per_mol": 14.4}
{"isomer": "N#CC/C(=N\\O)C(F)(F)F", "delta_h_relative_to_the_lowest_isomer_listed_kcal_per_mol": 25.0}

C10H11N7O2 (±0.8 kcal/mol)

{"isomer": "Cc1n[nH]c(C(N)=O)c1NC(=O)Nc1cncnc1", "delta_h_relative_to_the_lowest_isomer_listed_kcal_per_mol": 0.0}
{"isomer": "O=C(Nc1cnccn1)N[C@H]1CCc2[nH]nnc2O1", "delta_h_relative_to_the_lowest_isomer_listed_kcal_per_mol": 32.8}
{"isomer": "O=C(Nc1cccnc1)Nc1nnc(C/C=N\\O)[nH]1", "delta_h_relative_to_the_lowest_isomer_listed_kcal_per_mol": 45.1}
{"isomer": "O=C(Nc1cnn[nH]1)N[C@H]1COc2ccnnc2C1", "delta_h_relative_to_the_lowest_isomer_listed_kcal_per_mol": 52.8}
{"isomer": "C[C@H](C(=O)c1ncnn1C)c1ncnc(/C=N\\O)n1", "delta_h_relative_to_the_lowest_isomer_listed_kcal_per_mol": 61.0}

C8H10OS (±0.2 kcal/mol)

{"isomer": "CS/C(C)=C/c1ccco1", "delta_h_relative_to_the_lowest_isomer_listed_kcal_per_mol": 0.0}
{"isomer": "CS/C(C)=C\\c1ccco1", "delta_h_relative_to_the_lowest_isomer_listed_kcal_per_mol": 0.4}

C6H5ClF2O (±0.2 kcal/mol)

{"isomer": "C=C/C=C(\\Cl)C(=O)C(F)F", "delta_h_relative_to_the_lowest_isomer_listed_kcal_per_mol": 0.0}
{"isomer": "C=C/C=C(/Cl)C(=O)C(F)F", "delta_h_relative_to_the_lowest_isomer_listed_kcal_per_mol": 3.9}

C14H14O2 (±0.3 kcal/mol)

{"isomer": "C#CC/C=C\\O[C@H](C=C)Oc1ccccc1", "delta_h_relative_to_the_lowest_isomer_listed_kcal_per_mol": 0.0}
{"isomer": "C#CC/C=C/O[C@H](C=C)Oc1ccccc1", "delta_h_relative_to_the_lowest_isomer_listed_kcal_per_mol": 0.7}

C14H18ClF2NS2Si (±0.3 kcal/mol)

{"isomer": "C[Si](C)(C)[C@@H]1SC[C@@](F)(/C=N/c2cc(Cl)ccc2F)CS1", "delta_h_relative_to_the_lowest_isomer_listed_kcal_per_mol": 0.0}
{"isomer": "C[Si](C)(C)[C@@H]1SC[C@](F)(/C=N/c2cc(Cl)ccc2F)CS1", "delta_h_relative_to_the_lowest_isomer_listed_kcal_per_mol": 1.8}
{"isomer": "C[Si](C)(C)[C@@H]1SC[C@](F)(/C=N\\c2cc(Cl)ccc2F)CS1", "delta_h_relative_to_the_lowest_isomer_listed_kcal_per_mol": 2.6}
{"isomer": "C[Si](C)(C)[C@@H]1SC[C@@](F)(/C=N\\c2cc(Cl)ccc2F)CS1", "delta_h_relative_to_the_lowest_isomer_listed_kcal_per_mol": 4.3}

C14H19NO2 (±0.7 kcal/mol)

{"isomer": "O=C(N[C@H]1CCC[C@H]2CCC[C@@H]21)c1ccoc1", "delta_h_relative_to_the_lowest_isomer_listed_kcal_per_mol": 0.0}
{"isomer": "O=C(Nc1ccco1)[C@]12CCCC[C@H]1CCC2", "delta_h_relative_to_the_lowest_isomer_listed_kcal_per_mol": 0.8}
{"isomer": "O=C(c1ccc[nH]1)[C@]12CCCC[C@@H]1CCOC2", "delta_h_relative_to_the_lowest_isomer_listed_kcal_per_mol": 4.2}
{"isomer": "c1ccc(CO[C@H]2C[C@H]3CCO[C@H]3CN2)cc1", "delta_h_relative_to_the_lowest_isomer_listed_kcal_per_mol": 19.0}